Bond dissociation enthalpies (calculated, gas phase, 298.15 K, machine-learned potential, ±0.6 kcal/mol)

CSc1ccc(S(C)(=O)=O)o1:

bond	radicals formed	bond dissociation enthalpy (kcal/mol)
C-H	CSc1c[c]c(S(C)(=O)=O)o1 + hydrogen atom, [H]	121.4
C-H	CSc1[c]cc(S(C)(=O)=O)o1 + hydrogen atom, [H]	120.6
C-H	[CH2]S(=O)(=O)c1ccc(SC)o1 + hydrogen atom, [H]	104.1
C-H	[CH2]Sc1ccc(S(C)(=O)=O)o1 + hydrogen atom, [H]	96.1
C-S	C[S] + CS(=O)(=O)c1cc[c]o1	94.5
C-S	CSc1cc[c]o1 + C[S](=O)=O	86.1
C-S	CSc1ccc([S](=O)=O)o1 + methyl radical, [CH3]	73.5
C-S	methyl radical, [CH3] + CS(=O)(=O)c1ccc([S])o1	62.6

CS(=O)(=O)C1C(=O)NC(=O)C1Cc1ccccc1:

bond	radicals formed	bond dissociation enthalpy (kcal/mol)
N-H	CS(=O)(=O)C1C(=O)[N]C(=O)C1Cc1ccccc1 + hydrogen atom, [H]	124.2
C-H	CS(=O)(=O)C1C(=O)NC(=O)C1Cc1cc[c]cc1 + hydrogen atom, [H]	113.1
C-H	CS(=O)(=O)C1C(=O)NC(=O)C1Cc1c[c]ccc1 + hydrogen atom, [H]	112.7
C-H	CS(=O)(=O)C1C(=O)NC(=O)C1Cc1[c]cccc1 + hydrogen atom, [H]	112.5
C-C	[CH2]C1C(=O)NC(=O)C1S(C)(=O)=O + phenyl radical, [c]1ccccc1	106.0
C-H	[CH2]S(=O)(=O)C1C(=O)NC(=O)C1Cc1ccccc1 + hydrogen atom, [H]	104.7
C-H	CS(=O)(=O)[C]1C(=O)NC(=O)C1Cc1ccccc1 + hydrogen atom, [H]	96.4
C-H	CS(=O)(=O)C1[C](Cc2ccccc2)C(=O)NC1=O + hydrogen atom, [H]	91.6
C-H	CS(=O)(=O)C1C(=O)NC(=O)C1[CH]c1ccccc1 + hydrogen atom, [H]	90.8
C-C	CS(=O)(=O)C1[CH]C(=O)NC1=O + benzyl radical, [CH2]c1ccccc1	76.3
C-S	methyl radical, [CH3] + O=C1NC(=O)C([S](=O)=O)C1Cc1ccccc1	75.1
C-S	C[S](=O)=O + O=C1[CH]C(Cc2ccccc2)C(=O)N1	66.2

O=CC(O)Cl:

bond	radicals formed	bond dissociation enthalpy (kcal/mol)
O-H	[O]C(Cl)C=O + hydrogen atom, [H]	106.9
C-H	O=[C]C(O)Cl + hydrogen atom, [H]	93.4
C-O	O=C[CH]Cl + hydroxyl radical, [OH]	87.8
C-H	O=C[C](O)Cl + hydrogen atom, [H]	81.2
C-C	formyl radical, [CH]=O + O[CH]Cl	79.5
C-Cl	O=C[CH]O + chlorine atom, [Cl]	65.2

COC(=O)COC(=O)C(O)Cc1ccccc1:

bond	radicals formed	bond dissociation enthalpy (kcal/mol)
C-H	COC(=O)COC(=O)C(O)Cc1cc[c]cc1 + hydrogen atom, [H]	112.7
C-H	COC(=O)COC(=O)C(O)Cc1c[c]ccc1 + hydrogen atom, [H]	112.2
C-H	COC(=O)COC(=O)C(O)Cc1[c]cccc1 + hydrogen atom, [H]	112.2
O-H	COC(=O)COC(=O)C([O])Cc1ccccc1 + hydrogen atom, [H]	109.8
C-C	[CH2]C(O)C(=O)OCC(=O)OC + phenyl radical, [c]1ccccc1	104.6
C-O	COC(=O)C[O] + O=[C]C(O)Cc1ccccc1	103.4
C-O	methoxy radical, C[O] + O=[C]COC(=O)C(O)Cc1ccccc1	100.5
C-H	[CH2]OC(=O)COC(=O)C(O)Cc1ccccc1 + hydrogen atom, [H]	100.1
C-H	COC(=O)[CH]OC(=O)C(O)Cc1ccccc1 + hydrogen atom, [H]	95.0
C-H	COC(=O)COC(=O)C(O)[CH]c1ccccc1 + hydrogen atom, [H]	92.7
C-C	COC(=O)CO[C]=O + O[CH]Cc1ccccc1	91.8
C-C	CO[C]=O + [CH2]OC(=O)C(O)Cc1ccccc1	91.0
C-O	COC(=O)COC(=O)[CH]Cc1ccccc1 + hydroxyl radical, [OH]	90.4
C-O	methyl radical, [CH3] + [O]C(=O)COC(=O)C(O)Cc1ccccc1	89.9
C-O	[CH2]C(=O)OC + [O]C(=O)C(O)Cc1ccccc1	84.9
C-H	COC(=O)COC(=O)[C](O)Cc1ccccc1 + hydrogen atom, [H]	82.7
C-C	COC(=O)COC(=O)[CH]O + benzyl radical, [CH2]c1ccccc1	64.6